Heats of reaction (computed, gas phase, 298.15 K, machine-learned potential, ±0.03 eV):

| reaction | reaction enthalpy (eV) | ΔG (eV) |
| --- | --- | --- |
| NCNC(=O)NCc1ccccc1 + O → NCN + O=C(O)NCc1ccccc1 | 0.195 | 0.136 |
| NCNC(=O)NCc1ccccc1 + O → NCNC(=O)O + NCc1ccccc1 | 0.183 | 0.079 |
| NCNC(=O)NCc1ccccc1 + C → CNC(=O)NCN + Cc1ccccc1 | 0.193 | 0.037 |
| NCNC(=O)NCc1ccccc1 + ClCl → NCNC(=O)NCc1ccc(Cl)cc1 + Cl | -1.275 | -1.226 |
| CC(=O)C=CC=C[SiH3] + [H][H] → CC(=O)C=CCC[SiH3] | -1.044 | -0.668 |
| CC(=O)C=CC=C[SiH3] + C=CC=C → CC(=O)C1CC=CCC1C=C[SiH3] | -1.433 | -0.782 |
| CC(=O)C=CC=C[SiH3] + O → CC(O)(O)C=CC=C[SiH3] | -0.128 | 0.383 |
| CC(=O)C=CC=C[SiH3] + Cl → CC(=O)C(Cl)CC=C[SiH3] | -0.295 | 0.165 |
| O=P(O)(O)C1CCCO1 + ClCl → O=P(O)(O)C1OCCC1Cl + Cl | -1.297 | -1.253 |
| O=P(O)(O)C1CCCO1 + ClCl → O=P(O)(O)C1(Cl)CCCO1 + Cl | -1.336 | -1.317 |
| CC(=O)OC1CCCC(Br)C1 → CC(=O)OC1CC=CCC1 + Br | 0.772 | 0.290 |
| CC(=O)OC1CCCC(Br)C1 + ClCl → CC(=O)OC1CCCC(Br)C1Cl + Cl | -1.215 | -1.183 |
| CC(=O)OC1CCCC(Br)C1 + O → CC(=O)O + OC1CCCC(Br)C1 | 0.178 | 0.117 |
| CC(=O)OC1CCCC(Br)C1 + N → CC(=O)OC1CCCC(N)C1 + Br | 0.221 | 0.243 |
| CC(=O)OCC(=C=O)C1CC1 + C → CC + O=C=C(COC=O)C1CC1 | 0.464 | 0.431 |
| CC(=O)OCC(=C=O)C1CC1 + [H][H] → CC(=O)OCC(=C=O)C(C)C | -1.602 | -1.251 |
| CC(=O)OCC(=C=O)C1CC1 + ClCl → CC(=O)OCC(=C=O)C1(Cl)CC1 + Cl | -1.301 | -1.261 |
| CC(=O)OCC(=C=O)C1CC1 + O → CC(=O)O + O=C=C(CO)C1CC1 | 0.178 | 0.097 |
| C=C(C)C=C[N+](=O)[O-] + Br → C=C(C)CC(Br)[N+](=O)[O-] | -0.388 | 0.067 |
| C=C(C)C=C[N+](=O)[O-] + O → CC(C)(O)C=C[N+](=O)[O-] | -0.376 | 0.109 |
| C=C(C)C=C[N+](=O)[O-] + ClCl → C=C(C=C[N+](=O)[O-])CCl + Cl | -1.104 | -1.080 |
| C=C(C)C=C[N+](=O)[O-] + BrBr → C=C(C)C(Br)C(Br)[N+](=O)[O-] | -0.805 | -0.311 |
| CC(C)c1cccnc1C(F)(F)F + ClCl → CC(C)c1ccc(Cl)nc1C(F)(F)F + Cl | -1.302 | -1.281 |
| CC(C)c1cccnc1C(F)(F)F + O[N+](=O)[O-] → CC(C)c1cc([N+](=O)[O-])cnc1C(F)(F)F + O | -1.180 | -1.123 |
| CC(C)c1cccnc1C(F)(F)F + O[N+](=O)[O-] → CC(C)c1c([N+](=O)[O-])ccnc1C(F)(F)F + O | -0.926 | -0.850 |
| CC(C)c1cccnc1C(F)(F)F + ClCl → CC(C)(Cl)c1cccnc1C(F)(F)F + Cl | -1.026 | -0.961 |
| CSC1(C)CSC1 + OO → CS(=O)C1(C)CSC1 + O | -2.262 | -2.184 |
| CSC1(C)CSC1 + ClCl → CSC1(CCl)CSC1 + Cl | -1.157 | -1.124 |
| CSC1(C)CSC1 + OO → CSC1(C)CS(=O)C1 + O | -2.294 | -2.233 |
| CSC1(C)CSC1 + ClCl → CC1(SCCl)CSC1 + Cl | -1.164 | -1.117 |
| NCc1ccc2c(Cl)c[nH]c2c1 + ClCl → NCc1cc2[nH]cc(Cl)c2cc1Cl + Cl | -1.282 | -1.246 |
| NCc1ccc2c(Cl)c[nH]c2c1 + O[N+](=O)[O-] → NCc1ccc2c(Cl)c([N+](=O)[O-])[nH]c2c1 + O | -1.187 | -1.121 |
| NCc1ccc2c(Cl)c[nH]c2c1 + ClCl → NCc1ccc2c(Cl)c[nH]c2c1Cl + Cl | -1.327 | -1.298 |
| NCc1ccc2c(Cl)c[nH]c2c1 + O[N+](=O)[O-] → NCc1cc2[nH]cc(Cl)c2cc1[N+](=O)[O-] + O | -1.262 | -1.175 |
| FCC1=CC(Oc2ccccc2)C1 + O → OC1C(CF)CC1Oc1ccccc1 | -0.759 | -0.247 |
| FCC1=CC(Oc2ccccc2)C1 + ClCl → FC(Cl)C1=CC(Oc2ccccc2)C1 + Cl | -1.321 | -1.284 |
| FCC1=CC(Oc2ccccc2)C1 + Cl → FCC1(Cl)CC(Oc2ccccc2)C1 | -0.960 | -0.461 |
| FCC1=CC(Oc2ccccc2)C1 + [H][H] → FCC1CC(Oc2ccccc2)C1 | -1.487 | -1.087 |
| Cc1c[nH]c2cc(CN)ccc12 + ClCl → Cc1c[nH]c2cc(CN)cc(Cl)c12 + Cl | -1.289 | -1.248 |
| Cc1c[nH]c2cc(CN)ccc12 + ClCl → Cc1c(Cl)[nH]c2cc(CN)ccc12 + Cl | -1.242 | -1.227 |
| Cc1c[nH]c2cc(CN)ccc12 + O[N+](=O)[O-] → Cc1c[nH]c2cc(CN)c([N+](=O)[O-])cc12 + O | -1.331 | -1.236 |
| Cc1c[nH]c2cc(CN)ccc12 + ClCl → Cc1c[nH]c2cc(C(N)Cl)ccc12 + Cl | -1.496 | -1.445 |
| Cc1ccc2cc(F)oc2c1 + O[N+](=O)[O-] → Cc1cc([N+](=O)[O-])c2cc(F)oc2c1 + O | -1.322 | -1.259 |
| Cc1ccc2cc(F)oc2c1 + ClCl → Cc1cc(Cl)c2cc(F)oc2c1 + Cl | -1.277 | -1.258 |
| Cc1ccc2cc(F)oc2c1 + ClCl → Fc1cc2ccc(CCl)cc2o1 + Cl | -1.182 | -1.140 |
| Cc1ccc2cc(F)oc2c1 + O[N+](=O)[O-] → Cc1ccc2cc(F)oc2c1[N+](=O)[O-] + O | -1.032 | -0.947 |